## Calculated geometry and vibrations of C=CO[C@H](/C=C/O)c1ccc(C(F)(F)F)cc1, C12H11F3O2 (isolated molecules, Å, at the energy minimum)

28
C=CO[C@H](/C=C/O)c1ccc(C(F)(F)F)cc1
C -1.348 1.832 2.400
C 2.500 -0.028 -0.355
O -2.198 -0.207 1.402
H -3.471 -2.206 -2.514
C -1.990 0.664 2.424
H 2.296 1.641 -1.687
F 4.461 -1.329 -0.339
C 3.992 -0.085 -0.488
C -2.485 -0.676 -0.869
H -0.816 -1.533 -1.865
F 4.601 0.671 0.438
H -3.567 -0.647 -0.804
C 1.783 0.950 -1.035
H 2.413 -1.678 1.012
C -1.889 -1.467 -1.760
F 4.406 0.357 -1.681
H -0.046 -1.529 1.298
C 0.407 1.028 -0.868
C 1.848 -0.922 0.488
H -0.861 2.234 1.526
C -1.760 0.203 0.104
H -2.437 0.279 3.329
C 0.471 -0.840 0.645
O -2.522 -2.274 -2.648
H -2.078 1.242 -0.041
H -1.296 2.398 3.315
C -0.257 0.135 -0.031
H -0.156 1.788 -1.395

Frequencies (harmonic, cm-1): 5, 38, 44, 71, 84, 114, 124, 156, 188, 234, 248, 255, 281, 327, 388, 404, 412, 424, 458, 474, 522, 578, 585, 608, 639, 656, 704, 712, 758, 785, 813, 839, 842, 860, 883, 967, 978, 979, 991, 997, 1016, 1038, 1066, 1091, 1127, 1151, 1178, 1202, 1206, 1221, 1237, 1252, 1325, 1335, 1339, 1348, 1358, 1367, 1383, 1408, 1447, 1449, 1559, 1632, 1669, 1678, 1726, 3003, 3153, 3175, 3180, 3200, 3205, 3211, 3214, 3218, 3274, 3820
Zero-point energy: 5.696 eV
Entropy at 298.15 K (vibrations below 60 cm^-1 counted as 60): 533.8 J/(mol K)
Rotational constants (GHz): 0.704, 0.255, 0.211